Relaxed molecules: calculated positions (Å); atoms in no particular order

atom x y z
H1 0.226 1.367 0.141
N2 0.892 -0.812 1.405
N3 0.092 -0.743 0.322
N4 -1.071 0.482 -1.295
C5 -0.151 0.399 -0.167
O6 -1.582 -0.528 -1.735
H7 1.287 -1.730 1.507
H8 1.552 -0.058 1.535
O9 -1.247 1.623 -1.714

Bonds of each atom but hydrogen, with their lengths:
N2: N3 1.348, H7 1.005, H8 1.010
N3: N2 1.348, C5 1.266
N4: C5 1.458, O6 1.214, O9 1.228
C5: H1 1.084, N3 1.266, N4 1.458
O6: N4 1.214
O9: N4 1.228

Double bonds: N3=C5, N4=O9

SMILES: N/N=C/[N+](=O)[O-]

Atoms in the order of the SMILES: N2, N3, C5, N4, O9, O6

atom x y z
O1 -2.189 0.197 -0.014
H2 -3.246 1.077 1.545
F3 0.390 -2.521 0.169
F4 1.538 -2.096 -1.602
C5 0.118 0.238 -0.442
H6 -0.220 -0.207 -1.375
O7 3.645 0.108 -0.768
C8 0.594 1.676 -0.694
C9 1.484 -1.889 -0.283
H10 0.069 2.160 -1.510
O11 -0.821 0.229 1.768
H12 1.488 -0.308 1.127
H13 -3.297 -0.695 1.497
C14 1.398 -0.418 0.045
H15 0.515 2.281 0.210
C16 2.500 0.399 -0.624
O17 1.974 1.571 -1.055
C18 -3.303 0.209 0.894
C19 -0.993 0.205 0.577
F20 2.542 -2.466 0.270
H21 -4.186 0.250 0.268

Bonds of each atom but hydrogen, with their lengths:
O1: C18 1.437, C19 1.334
F3: C9 1.342
F4: C9 1.336
C5: H6 1.088, C8 1.536, C14 1.519, C19 1.508
O7: C16 1.190
C8: C5 1.536, H10 1.084, H15 1.091, O17 1.430
C9: F3 1.342, F4 1.336, C14 1.510, F20 1.326
O11: C19 1.204
C14: C5 1.519, C9 1.510, H12 1.091, C16 1.526
C16: O7 1.190, C14 1.526, O17 1.355
O17: C8 1.430, C16 1.355
C18: O1 1.437, H2 1.086, H13 1.087, H21 1.083
C19: O1 1.334, C5 1.508, O11 1.204
F20: C9 1.326

Double bonds: O7=C16, O11=C19

SMILES: COC(=O)[C@H]1COC(=O)[C@@H]1C(F)(F)F

Atoms in the order of the SMILES: C18, O1, C19, O11, C5, C8, O17, C16, O7, C14, C9, F20, F3, F4